## Computed reaction enthalpies from bond strengths (gas phase, 298.15 K, bond dissociation enthalpies in kcal/mol, ±0.6 kcal/mol)

O=C1OCC(c2ccc(Cl)cc2)C1C(F)F + chlorine, ClCl → O=C1OCC(c2ccc(Cl)cc2)C1C(F)(F)Cl + hydrogen chloride, Cl; broken C-H in O=C1OCC(c2ccc(Cl)cc2)C1C(F)F 103.1, Cl-Cl in chlorine, ClCl 57.8; formed C-Cl in O=C1OCC(c2ccc(Cl)cc2)C1C(F)(F)Cl 85.5, H-Cl in hydrogen chloride, Cl 103.0; ΔH 160.9 - 188.5 = -27.6 kcal/mol

C=CSC(C)C=C + hydrogen chloride, Cl → C=CSC(C=C)CCl + hydrogen, [H][H]; broken C-H in C=CSC(C)C=C 101.7, Cl-H in hydrogen chloride, Cl 103.0; formed C-Cl in C=CSC(C=C)CCl 83.5, H-H in hydrogen, [H][H] 104.1; ΔH 204.7 - 187.6 = 17.1 kcal/mol

CC(C)(C)C1CCN(CN)CC1 + ammonia, N → NCN1CCC(N)CC1 + isobutane, CC(C)C; broken C-C in CC(C)(C)C1CCN(CN)CC1 83.8, N-H in ammonia, N 107.2; formed C-N in NCN1CCC(N)CC1 86.8, C-H in isobutane, CC(C)C 96.8; ΔH 191.0 - 183.6 = 7.4 kcal/mol

CC(C)(CS(C)(=O)=O)S(C)(=O)=O + chlorine, ClCl → hydrogen chloride, Cl + CC(C)(CS(=O)(=O)CCl)S(C)(=O)=O; broken H-C in CC(C)(CS(C)(=O)=O)S(C)(=O)=O 104.9, Cl-Cl in chlorine, ClCl 57.8; formed H-Cl in hydrogen chloride, Cl 103.0, C-Cl in CC(C)(CS(=O)(=O)CCl)S(C)(=O)=O 82.0; ΔH 162.7 - 185.0 = -22.3 kcal/mol

COC(=O)c1cc(Cc2ccccc2)n[nH]1 + hydrogen chloride, Cl → chloromethane, CCl + O=C(O)c1cc(Cc2ccccc2)n[nH]1; broken C-O in COC(=O)c1cc(Cc2ccccc2)n[nH]1 90.2, Cl-H in hydrogen chloride, Cl 103.0; formed C-Cl in chloromethane, CCl 83.6, O-H in O=C(O)c1cc(Cc2ccccc2)n[nH]1 111.9; ΔH 193.2 - 195.5 = -2.3 kcal/mol